# Computed conformers (gas phase, atoms numbered as in the SMILES, hydrogens last, ±0.4 kJ/mol)

## CO[C@@]1([Si](C)(C)C)CCC[C@@H]2[C@H]1O[C@@H](N)[C@]2(CO)P(C)C

conformer,shape,relative energy (kJ/mol)
1,C1-O2-C3-Si4 -161°; O2-C3-Si4-C5 -158°; O13-C14-N15-H43 62°; C14-C16-C17-O18 68°; C16-C17-O18-H47 178°; O2 on C3 equatorial; Si4 on C3 axial; C16 on C11 equatorial; O13 on C12 axial; hydrogen bond N15-H···O18 2.25 Å,0.00
2,C1-O2-C3-Si4 -73°; O2-C3-Si4-C5 95°; O13-C14-N15-H43 49°; C14-C16-C17-O18 60°; C16-C17-O18-H47 172°,2.43
3,C1-O2-C3-Si4 -75°; O2-C3-Si4-C5 -24°; O13-C14-N15-H43 48°; C14-C16-C17-O18 56°; C16-C17-O18-H47 172°,5.64
4,C1-O2-C3-Si4 43°; O2-C3-Si4-C5 48°; O13-C14-N15-H43 -32°; C14-C16-C17-O18 -70°; C16-C17-O18-H47 57°; hydrogen bond O18-H···N15 1.98 Å,6.20
5,C1-O2-C3-Si4 175°; O2-C3-Si4-C5 170°; O13-C14-N15-H43 52°; C14-C16-C17-O18 -64°; C16-C17-O18-H47 55°; hydrogen bond O18-H···N15 2.01 Å,7.14

## CO/N=C/CCc1cnsc1

conformer,shape,relative energy (kJ/mol)
1,C1-O2-N3-C4 177°; N3-C4-C5-C6 10°; C4-C5-C6-C7 74°; C5-C6-C7-C8 86°,0.00
2,C1-O2-N3-C4 -180°; N3-C4-C5-C6 0°; C4-C5-C6-C7 -180°; C5-C6-C7-C8 86°,0.49
3,C1-O2-N3-C4 -179°; N3-C4-C5-C6 110°; C4-C5-C6-C7 61°; C5-C6-C7-C8 82°,0.75
4,C1-O2-N3-C4 179°; N3-C4-C5-C6 114°; C4-C5-C6-C7 -66°; C5-C6-C7-C8 -87°,1.04
5,C1-O2-N3-C4 180°; N3-C4-C5-C6 113°; C4-C5-C6-C7 177°; C5-C6-C7-C8 -86°,1.46

## CCOc1cccc(/C=N/O)c1

conformer,shape,relative energy (kJ/mol)
1,C1-C2-O3-C4 -180°; C2-O3-C4-C5 -180°; C7-C8-C9-N10 -179°; C9-N10-O11-H22 180°,0.00
2,C1-C2-O3-C4 180°; C2-O3-C4-C5 0°; C7-C8-C9-N10 0°; C9-N10-O11-H22 -180°,2.44
3,C1-C2-O3-C4 -180°; C2-O3-C4-C5 1°; C7-C8-C9-N10 -180°; C9-N10-O11-H22 -180°,3.23
4,C1-C2-O3-C4 -180°; C2-O3-C4-C5 180°; C7-C8-C9-N10 0°; C9-N10-O11-H22 -180°,3.26
5,C1-C2-O3-C4 79°; C2-O3-C4-C5 -179°; C7-C8-C9-N10 178°; C9-N10-O11-H22 180°,4.59

## CCOc1cccc(/C=N\O)c1

conformer,shape,relative energy (kJ/mol)
1,C1-C2-O3-C4 180°; C2-O3-C4-C5 180°; C7-C8-C9-N10 -180°; C9-N10-O11-H22 180°,0.00
2,C1-C2-O3-C4 -180°; C2-O3-C4-C5 179°; C7-C8-C9-N10 0°; C9-N10-O11-H22 180°,2.65
3,C1-C2-O3-C4 -179°; C2-O3-C4-C5 -1°; C7-C8-C9-N10 178°; C9-N10-O11-H22 -180°,2.68
4,C1-C2-O3-C4 180°; C2-O3-C4-C5 1°; C7-C8-C9-N10 1°; C9-N10-O11-H22 -180°,2.75

## NC(=O)[C@@H]1[C@@H]2CCC[C@@H]21

conformer,shape,relative energy (kJ/mol)
1,H10-N1-C2-O3 -179°; N1-C2-C4-C5 -59°,0.00
2,H10-N1-C2-O3 -6°; N1-C2-C4-C5 -143°,5.03

## NC(=O)[C@H]1[C@@H]2CCC[C@@H]21

conformer,shape,relative energy (kJ/mol)
1,H10-N1-C2-O3 170°; N1-C2-C4-C5 148°,0.00
2,H10-N1-C2-O3 -10°; N1-C2-C4-C5 -38°,10.28
3,H10-N1-C2-O3 -173°; N1-C2-C4-C5 146°,14.64
4,H10-N1-C2-O3 -3°; N1-C2-C4-C5 53°,19.08
5,H10-N1-C2-O3 180°; N1-C2-C4-C5 -35°,24.96